## Bond dissociation enthalpies of CC(=O)ON=CCCO (calculated, isolated molecules, 298.15 K, some bonds left out, from a machine-learned potential, ±0.5 kcal/mol)

bond: radicals formed; bond dissociation enthalpy (kcal/mol)
N-O: CC([O])=O + [N]=CCCO; 51.4
C-O: C[C]=O + [O]N=CCCO; 75.5
C-C: [CH2]C=NOC(C)=O + [CH2]O; 75.6
C-H: CC(=O)ON=C[CH]CO + [H]; 88.4
C-C: [CH3] + O=[C]ON=CCCO; 92.8
C-H: CC(=O)ON=CC[CH]O + [H]; 95.4
C-O: [CH2]CC=NOC(C)=O + [OH]; 97.0
C-H: [CH2]C(=O)ON=CCCO + [H]; 98.5
C-C: [CH]=NOC(C)=O + [CH2]CO; 99.8
O-H: CC(=O)ON=CCC[O] + [H]; 107.9